**Calculated conformers (gas phase, atoms numbered as in the SMILES, hydrogens last, from a machine-learned potential, ±0.4 kJ/mol)**

CC(C)(C)COc1cc(C#Cc2ccccc2)c(Br)c(NN)c1Br

conformer,shape,energy above the lowest (kJ/mol)
1,C1-C2-C5-O6 179°; C2-C5-O6-C7 -179°; C5-O6-C7-C8 -2°; C18-C20-N21-N22 -118°; C20-N21-N22-H43 -86°,0.00
2,C1-C2-C5-O6 -60°; C2-C5-O6-C7 180°; C5-O6-C7-C8 0°; C18-C20-N21-N22 -119°; C20-N21-N22-H43 -87°,0.25
3,C1-C2-C5-O6 179°; C2-C5-O6-C7 -180°; C5-O6-C7-C8 -1°; C18-C20-N21-N22 -67°; C20-N21-N22-H43 -96°,8.18
4,C1-C2-C5-O6 -59°; C2-C5-O6-C7 -179°; C5-O6-C7-C8 -85°; C18-C20-N21-N22 -65°; C20-N21-N22-H43 87°,10.33
5,C1-C2-C5-O6 63°; C2-C5-O6-C7 -103°; C5-O6-C7-C8 4°; C18-C20-N21-N22 -65°; C20-N21-N22-H43 86°,10.57

N#C[C@](O)(C[N+](=O)[O-])C1CCC1

conformer,shape,energy above the lowest (kJ/mol)
1,C2-C3-O4-H13 -66°; C2-C3-C5-N6 56°; C3-C5-N6-O7 -148°; C2-C3-C9-C10 -55°; hydrogen bond O4-H···O8 2.02 Å,0.00
2,C2-C3-O4-H13 -68°; C2-C3-C5-N6 57°; C3-C5-N6-O7 -149°; C2-C3-C9-C10 -69°; hydrogen bond O4-H···O8 1.99 Å,0.28
3,C2-C3-O4-H13 -164°; C2-C3-C5-N6 -173°; C3-C5-N6-O7 124°; C2-C3-C9-C10 -52°; hydrogen bond O4-H···O8 2.03 Å,3.76
4,C2-C3-O4-H13 -68°; C2-C3-C5-N6 57°; C3-C5-N6-O7 33°; C2-C3-C9-C10 -68°; hydrogen bond O4-H···O7 1.98 Å,4.67

N#CCC(=O)C1CCC1

conformer,shape,energy above the lowest (kJ/mol)
1,C2-C3-C4-O5 160°; C3-C4-C6-C7 -174°,0.00
2,C2-C3-C4-O5 7°; C3-C4-C6-C7 79°,5.61
3,C2-C3-C4-O5 0°; C3-C4-C6-C7 -129°,7.52
4,C2-C3-C4-O5 -129°; C3-C4-C6-C7 23°,8.02

18
N#CCC(=O)C1CCC1 conformer 1, 0.00 kJ/mol
N -0.851 -3.155 0.129
C -0.072 -2.575 -0.498
C 0.904 -1.817 -1.276
C 0.945 -0.315 -0.962
O 1.938 0.304 -1.262
C -0.244 0.298 -0.293
C -0.269 1.824 -0.108
C -0.810 1.605 1.321
C -0.293 0.152 1.262
H 1.901 -2.225 -1.128
H 0.663 -1.916 -2.335
H -1.165 -0.093 -0.729
H 0.747 2.213 -0.106
H -0.875 2.399 -0.803
H -0.420 2.242 2.111
H -1.898 1.631 1.346
H -0.915 -0.642 1.662
H 0.714 0.069 1.671

18
N#CCC(=O)C1CCC1 conformer 2, 5.61 kJ/mol
N 3.510 1.760 2.206
C 2.645 1.630 1.452
C 1.570 1.479 0.480
C 0.460 0.535 0.945
O 0.430 0.086 2.063
C -0.542 0.192 -0.117
C -0.088 -0.887 -1.147
C -1.519 -1.462 -1.086
C -1.723 -0.720 0.253
H 1.125 2.454 0.276
H 1.977 1.116 -0.465
H -0.861 1.096 -0.638
H 0.287 -0.540 -2.107
H 0.635 -1.567 -0.698
H -2.143 -1.044 -1.873
H -1.622 -2.544 -1.085
H -2.683 -0.245 0.434
H -1.458 -1.338 1.109

18
N#CCC(=O)C1CCC1 conformer 3, 7.52 kJ/mol
N -3.121 2.985 -1.541
C -2.189 2.304 -1.510
C -1.010 1.447 -1.491
C -0.831 0.691 -0.178
O -1.604 0.813 0.740
C 0.368 -0.214 -0.101
C 0.112 -1.673 0.361
C 1.407 -1.593 1.193
C 1.282 -0.056 1.142
H -0.116 2.046 -1.672
H -1.068 0.723 -2.305
H 0.948 -0.188 -1.024
H -0.768 -1.699 1.001
H 0.034 -2.435 -0.411
H 2.266 -1.938 0.621
H 1.413 -2.069 2.170
H 0.693 0.319 1.977
H 2.185 0.537 1.027

18
N#CCC(=O)C1CCC1 conformer 4, 8.02 kJ/mol
N -2.095 -2.038 -0.220
C -2.092 -0.882 -0.205
C -2.071 0.577 -0.173
C -0.901 1.172 0.624
O -1.142 2.006 1.465
C 0.499 0.729 0.319
C 0.899 0.125 -1.048
C 1.835 -0.844 -0.292
C 1.010 -0.583 0.987
H -2.993 0.948 0.267
H -2.003 0.940 -1.201
H 1.157 1.553 0.591
H 0.079 -0.420 -1.512
H 1.338 0.803 -1.776
H 2.841 -0.438 -0.205
H 1.890 -1.868 -0.651
H 0.213 -1.314 1.100
H 1.536 -0.467 1.930

COc1ccc(/C=C\P)cc1

conformer,shape,energy above the lowest (kJ/mol)
1,C1-O2-C3-C4 -180°; C5-C6-C7-C8 -148°; C7-C8-P9-H19 137°,0.00
2,C1-O2-C3-C4 -180°; C5-C6-C7-C8 -32°; C7-C8-P9-H19 -41°,0.36
3,C1-O2-C3-C4 179°; C5-C6-C7-C8 137°; C7-C8-P9-H19 2°,8.13

CP(C)[C@H](Nc1ncnc2c[nH]cc12)[C@H]1CC[C@@H]2[C@H]1CC[C@@H]2C#N

conformer,shape,energy above the lowest (kJ/mol)
1,C1-P2-C4-N5 -164°; P2-C4-N5-C6 104°; C4-N5-C6-N7 9°; P2-C4-C15-C16 75°,0.00
2,C1-P2-C4-N5 -158°; P2-C4-N5-C6 126°; C4-N5-C6-N7 -3°; P2-C4-C15-C16 174°,5.96
3,C1-P2-C4-N5 -66°; P2-C4-N5-C6 134°; C4-N5-C6-N7 -5°; P2-C4-C15-C16 158°,6.96
4,C1-P2-C4-N5 40°; P2-C4-N5-C6 121°; C4-N5-C6-N7 -2°; P2-C4-C15-C16 72°,13.05
5,C1-P2-C4-N5 -65°; P2-C4-N5-C6 146°; C4-N5-C6-N7 -7°; P2-C4-C15-C16 -54°,14.96

CP(C)[C@H](Nc1ncnc2c[nH]cc12)[C@H]1CC[C@@H]2[C@@H]1CC[C@H]2C#N

conformer,shape,energy above the lowest (kJ/mol)
1,C1-P2-C4-N5 54°; P2-C4-N5-C6 104°; C4-N5-C6-N7 4°; P2-C4-C15-C16 -170°,0.00
2,C1-P2-C4-N5 43°; P2-C4-N5-C6 128°; C4-N5-C6-N7 -1°; P2-C4-C15-C16 73°,0.03
3,C1-P2-C4-N5 -57°; P2-C4-N5-C6 124°; C4-N5-C6-N7 6°; P2-C4-C15-C16 73°,0.07
4,C1-P2-C4-N5 -73°; P2-C4-N5-C6 158°; C4-N5-C6-N7 -11°; P2-C4-C15-C16 -83°,8.07